Computed geometry (isolated molecules, Å, at the energy minimum):

30
C11H13NO4S
C 0.2180 0.4814 0.5246
H -0.3359 4.8494 -0.2633
C -0.1162 -1.3260 -1.1943
H 2.4789 -0.4561 -0.4823
H 2.9944 1.1333 -1.0863
O 1.1068 1.1072 -0.3781
H 0.5833 1.4391 2.1440
S -1.0887 2.9574 0.8022
C 2.4435 0.6197 -0.3047
C -0.3600 -2.6397 -1.5617
H -0.4900 -4.0379 1.5303
H -0.9742 3.6634 -1.4338
N -0.9479 -6.0785 -1.2525
C -0.1402 -1.9547 1.1323
C -0.0034 -0.9771 0.1514
H 2.8823 0.8380 0.6661
H -0.4421 -2.9161 -2.6025
H 0.0046 -0.5659 -1.9538
H -1.4771 1.1593 -0.6644
C -1.1119 1.2290 0.3588
H 0.6507 3.4140 -0.7077
C -0.7468 -4.9796 -0.9478
C -0.3503 3.8015 -0.5553
C -0.3857 -3.2740 0.7738
H -0.0442 -1.6789 2.1709
O 0.6781 0.5238 1.8335
H -1.8587 0.8029 1.0286
C -0.4966 -3.6172 -0.5733
O -0.2183 3.1023 1.9448
O -2.4523 3.3802 0.9005
SMILES: CO[C@@](O)(CS(C)(=O)=O)c1ccc(C#N)cc1

27
C9H18
C -2.3512 0.2109 -2.5273
H 0.2928 -0.4912 3.8930
C -1.7200 1.4098 -3.1865
H 0.7703 -1.0657 -0.7736
C -0.8664 0.4192 -2.4523
C 0.6395 -1.3969 1.9573
H -0.8768 -1.0058 -0.1799
C 1.9041 0.6106 1.0955
C 0.0440 -0.4217 -0.2652
H -0.1686 0.5515 1.6248
H -1.6750 1.4284 -4.2646
H 0.6760 1.3585 -1.3197
H 2.2601 0.8569 2.0945
H -0.3232 -1.9090 1.8873
H -1.8734 2.3727 -2.7214
H -0.9211 1.4710 -0.6043
H -2.9183 0.3818 -1.6231
H 1.8438 1.5410 0.5335
C 0.9875 -1.1904 3.4253
C -0.2416 0.7963 -1.1355
H 1.3755 -2.0610 1.4936
H 0.9342 -2.1298 3.9742
H -2.7335 -0.5739 -3.1615
H 2.6548 -0.0230 0.6173
H -0.2674 -0.2372 -3.0712
C 0.5602 -0.1085 1.1384
H 1.9937 -0.7944 3.5516
SMILES: CC[C@@H](C)CCC1CC1

17
C4H9NO2S
O -1.5564 0.7564 -2.3758
H 0.5885 -2.6615 1.0960
H -0.7793 2.2143 0.9674
C 1.0531 -0.6159 -0.9606
N -0.3617 0.8430 -2.2624
C 0.1361 0.5881 -0.8553
C -1.5066 1.5300 0.5250
C 0.9414 -1.7503 1.5740
S 2.0882 -0.8803 0.4896
H 1.7297 -0.4700 -1.8011
O -0.8583 0.3513 0.0691
H 0.1003 -1.1203 1.8422
H -2.0396 2.0307 -0.2819
H 1.5071 -2.0143 2.4644
H 0.4564 -1.5083 -1.1549
H -2.2175 1.2192 1.2839
H 0.7184 1.4878 -0.6198
SMILES: CO[C@@H](CSC)N=O

28
C12H6F8N2
F -2.4979 2.1755 0.7379
H -1.0178 1.0711 2.3010
C 0.8620 0.5018 4.1222
N 0.8661 -2.0272 0.5142
C 0.8440 0.2031 2.6611
C 0.3053 -0.9485 -0.0947
H -1.2329 1.5535 -2.5515
C -0.2220 0.2444 0.4356
H 1.7460 -0.2649 2.2904
C -0.1799 0.5383 1.8739
C -0.2490 -0.6296 -3.8372
H -1.7385 3.0148 -0.8955
C 0.8787 -2.5457 -1.5573
C -0.7901 1.1136 -0.4916
F 0.9906 -0.6294 4.8336
F -0.8794 -1.7817 -4.0984
F 1.9027 1.2793 4.4421
C -1.4129 2.4067 -0.0537
F 1.0003 -0.7600 -4.3011
H 0.9522 -2.2089 1.4964
N 1.1987 -2.9994 -0.3628
F -0.8443 0.3246 -4.5526
C 0.2973 -1.2496 -1.4684
C -0.2544 -0.3276 -2.3697
F -0.5448 3.1425 0.6878
H 1.0597 -3.1463 -2.4311
C -0.7957 0.8360 -1.8720
F -0.2440 1.1136 4.5412
SMILES: FC(F)c1cc(C(F)(F)F)c2cn[nH]c2c1/C=C/C(F)(F)F

11
C5H4OS
H -2.9213 1.3497 1.2689
C 0.2830 -1.4620 -1.0089
C 0.8818 -0.6441 0.0994
C 0.5725 0.8314 0.0763
H 0.6712 1.1932 -0.9485
C -0.7987 1.0568 0.5325
C -1.9267 1.2057 0.9267
H 1.2749 1.3584 0.7172
H 0.3987 -2.5496 -0.8914
S 1.8141 -1.3821 1.1945
O -0.2495 -0.9575 -1.9666
SMILES: C#CCC(=S)C=O

18
C5H10BrNO
C 0.2637 -0.0484 -2.3179
H 0.5241 -0.7378 -3.1191
H 0.8514 0.1719 3.5394
H 1.1638 0.1247 -1.7279
C 0.0882 -0.2915 1.6073
H -1.7430 -0.7916 -2.0673
N -0.1729 0.5727 0.6135
H -0.0277 0.8989 -2.7741
C 1.2465 0.0023 2.5437
O -0.5612 -1.3012 1.8269
H -1.5686 1.2961 -0.7198
H -2.0837 -0.0956 0.2406
H 0.4445 1.3554 0.4877
C -1.2561 0.3300 -0.3232
C -0.8580 -0.6070 -1.4556
Br 2.3500 1.5435 2.1120
H -0.5660 -1.5640 -1.0219
H 1.9051 -0.8583 2.5559
SMILES: CCCNC(=O)CBr